Computed positions (bohr), relaxed molecules. Atoms in the order of the SMILES, hydrogens last

atom x y z
C1 8.639 2.603 0.143
C2 6.338 1.651 -1.302
C3 4.394 0.370 0.377
C4 3.172 2.100 2.350
C5 0.710 0.758 3.130
C6 0.183 -1.259 1.061
C7 -2.516 -1.393 0.177
C8 -3.879 -3.641 0.263
C9 -6.364 -3.782 -0.581
C10 -7.567 -1.647 -1.544
N11 -10.026 -1.793 -2.509
C12 -6.220 0.621 -1.640
C13 -3.744 0.735 -0.792
C14 2.092 -0.637 -1.034
H15 10.034 3.425 -1.126
H16 9.546 1.061 1.167
H17 8.110 4.043 1.517
H18 5.425 3.227 -2.280
H19 6.945 0.327 -2.767
H20 5.301 -1.215 1.359
H21 4.400 2.498 3.952
H22 2.740 3.910 1.446
H23 -0.857 2.084 3.280
H24 0.900 -0.148 4.968
H25 0.679 -3.113 1.824
H26 -2.984 -5.323 1.009
H27 -7.374 -5.559 -0.497
H28 -11.071 -3.183 -1.737
H29 -10.967 -0.140 -2.461
H30 -7.122 2.296 -2.390
H31 -2.751 2.524 -0.885
H32 1.336 0.860 -2.245
H33 2.499 -2.261 -2.234

Bonds of each atom but hydrogen, with their lengths:
C1: C2 2.879, H15 2.057, H16 2.061, H17 2.059
C2: C1 2.879, C3 2.870, H18 2.067, H19 2.066
C3: C2 2.870, C4 2.895, C14 2.882, H20 2.073
C4: C3 2.895, C5 2.910, H21 2.057, H22 2.069
C5: C4 2.910, C6 2.937, H23 2.058, H24 2.058
C6: C5 2.937, C7 2.843, C14 2.902, H25 2.065
C7: C6 2.843, C8 2.630, C13 2.641
C8: C7 2.630, C9 2.628, H26 2.046
C9: C8 2.628, C10 2.633, H27 2.046
C10: C9 2.633, N11 2.646, C12 2.640
N11: C10 2.646, H28 1.903, H29 1.903
C12: C10 2.640, C13 2.620, H30 2.045
C13: C7 2.641, C12 2.620, H31 2.048
C14: C3 2.882, C6 2.902, H32 2.069, H33 2.060

Aromatic bonds: C7:C8, C7:C13, C8:C9, C9:C10, C10:C12, C12:C13

C6 [C@@H]: H25, C7, C14 clockwise seen from C5

SMILES: CC[C@H]1CC[C@@H](c2ccc(N)cc2)C1


atom x y z
C1 5.457 2.920 4.849
S2 5.668 0.659 2.416
O3 5.741 -1.821 3.503
O4 7.604 1.450 0.705
C5 2.715 0.912 0.915
C6 1.155 -1.096 0.163
C7 -0.858 0.079 -1.017
C8 -3.112 -0.943 -2.196
C9 -4.342 -3.145 -1.607
C10 -6.498 -3.566 -3.145
C11 -6.874 -1.678 -4.862
S12 -4.590 0.600 -4.653
N13 -0.381 2.599 -0.883
N14 1.790 3.161 0.284
H15 5.089 4.751 4.001
H16 7.288 2.901 5.784
H17 3.967 2.373 6.147
H18 1.486 -3.084 0.412
H19 -3.727 -4.386 -0.109
H20 -7.722 -5.186 -2.976
H21 -8.353 -1.508 -6.247
H22 -1.505 4.009 -1.479

Bonds of each atom but hydrogen, with their lengths:
C1: S2 3.328, H15 2.051, H16 2.056, H17 2.050
S2: C1 3.328, O3 2.709, O4 2.702, C5 3.322
O3: S2 2.709
O4: S2 2.702
C5: S2 3.322, C6 2.652, N14 2.512
C6: C5 2.652, C7 2.613, H18 2.031
C7: C6 2.613, C8 2.741, N13 2.568
C8: C7 2.741, C9 2.590, S12 3.256
C9: C8 2.590, C10 2.682, H19 2.040
C10: C9 2.682, C11 2.580, H20 2.037
C11: C10 2.580, S12 3.233, H21 2.033
S12: C8 3.256, C11 3.233
N13: C7 2.568, N14 2.528, H22 1.899
N14: C5 2.512, N13 2.528

Double bonds: S2=O3, S2=O4
Aromatic bonds: C5:C6, C5:N14, C6:C7, C7:N13, C8:C9, C8:S12, C9:C10, C10:C11, C11:S12, N13:N14

SMILES: CS(=O)(=O)c1cc(-c2cccs2)[nH]n1


atom x y z
N1 -2.702 2.799 3.472
C2 -0.730 2.522 2.573
C3 1.710 2.133 1.336
C4 1.380 0.708 -1.160
N5 0.509 -1.837 -0.668
C6 -1.716 -2.363 -1.352
O7 -2.751 -4.636 -0.953
H8 2.924 1.050 2.593
H9 2.583 3.967 1.005
H10 0.094 1.767 -2.389
H11 3.215 0.609 -2.085
H12 -3.011 -1.089 -2.314
H13 -1.506 -5.628 -0.064

Bonds of each atom but hydrogen, with their lengths:
N1: C2 2.185
C2: N1 2.185, C3 2.763
C3: C2 2.763, C4 2.893, H8 2.056, H9 2.058
C4: C3 2.893, N5 2.735, H10 2.070, H11 2.057
N5: C4 2.735, C6 2.386
C6: N5 2.386, O7 2.529, H12 2.056
O7: C6 2.529, H13 1.823

Double bond: N5=C6
Triple bond: N1#C2

N5=C6 E: C4 and O7 on opposite sides

SMILES: N#CCC/N=C/O


atom x y z
C1 -3.428 2.445 1.312
C2 -1.149 1.441 0.833
C3 -0.841 -0.519 -1.095
C4 1.333 -1.638 -1.786
Si5 1.431 -4.137 -4.235
C6 1.128 2.389 2.237
N7 0.768 2.757 4.760
O8 3.123 2.857 1.197
H9 -3.680 3.927 2.693
H10 -5.073 1.834 0.264
H11 -2.599 -1.083 -1.994
H12 3.060 -0.999 -0.892
H13 3.113 -3.405 -6.336
H14 2.388 -6.531 -3.166
H15 -1.154 -4.539 -5.212
H16 2.291 3.244 5.782
H17 -0.707 1.961 5.641

Bonds of each atom but hydrogen, with their lengths:
C1: C2 2.536, H9 2.041, H10 2.044
C2: C1 2.536, C3 2.767, C6 2.838
C3: C2 2.767, C4 2.541, H11 2.053
C4: C3 2.541, Si5 3.500, H12 2.047
Si5: C4 3.500, H13 2.789, H14 2.791, H15 2.793
C6: C2 2.838, N7 2.575, O8 2.298
N7: C6 2.575, H16 1.898, H17 1.894
O8: C6 2.298

Double bonds: C1=C2, C3=C4, C6=O8

C3=C4 E: C2 and Si5 on opposite sides

SMILES: C=C(/C=C/[SiH3])C(N)=O